A relaxed molecule, computed positions (Å). Atoms in the order of the SMILES, hydrogens last

# CC(=O)CC(=O)/C=C/C(F)F

Angles: C1–C2–O3 123°, C1–C2–C4 116°, O3–C2–C4 121°, C2–C4–C5 109°, C4–C5–O6 120°, C4–C5–C7 119°, O6–C5–C7 120°, C5–C7–C8 124°, C7–C8–C9 123°, C8–C9–F10 112°, C8–C9–F11 109°, F10–C9–F11 107°

| atom | x (Å) | y (Å) | z (Å) |
| --- | --- | --- | --- |
| C1 | -1.468 | 1.470 | 2.143 |
| C2 | -1.277 | 0.269 | 1.261 |
| O3 | -2.096 | -0.089 | 0.445 |
| C4 | 0.040 | -0.480 | 1.431 |
| C5 | 1.134 | 0.238 | 0.657 |
| O6 | 1.847 | 1.053 | 1.210 |
| C7 | 1.293 | -0.027 | -0.789 |
| C8 | 0.431 | -0.749 | -1.508 |
| C9 | 0.578 | -0.958 | -2.979 |
| F10 | 1.763 | -0.485 | -3.432 |
| F11 | 0.544 | -2.292 | -3.246 |
| H12 | -1.609 | 1.131 | 3.171 |
| H13 | -2.335 | 2.037 | 1.822 |
| H14 | -0.570 | 2.088 | 2.131 |
| H15 | 0.341 | -0.472 | 2.476 |
| H16 | -0.093 | -1.500 | 1.081 |
| H17 | 2.149 | 0.446 | -1.250 |
| H18 | -0.453 | -1.194 | -1.070 |
| H19 | -0.217 | -0.485 | -3.555 |